Isomers (computed, gas phase, 298.15 K)

C4H6BrNO2 (±0.008 eV)

| isomer | ΔH relative to the lowest isomer listed (eV) |
| --- | --- |
| COC(=O)C/N=C\Br | 0.000 |
| COC(=O)C/N=C/Br | 0.166 |

C15H20N4O (±0.013 eV)

| isomer | ΔH relative to the lowest isomer listed (eV) |
| --- | --- |
| C=CN1CC[C@@H]2[C@H](C)C[C@]2(C(=O)Nc2ccncn2)C1 | 0.000 |
| C=CN1CC[C@@H]2[C@@H](C)C[C@]2(C(=O)Nc2ccncn2)C1 | 0.008 |
| C=CN1CC[C@@H]2[C@@H](C)C[C@@]2(C(=O)Nc2ccncn2)C1 | 0.359 |
| C=CN1CC[C@@H]2[C@H](C)C[C@@]2(C(=O)Nc2ccncn2)C1 | 0.541 |

C8H18N2O2S (±0.01 eV)

| isomer | ΔH relative to the lowest isomer listed (eV) |
| --- | --- |
| CCCS[C@@]1(N)OC[C@H](N(C)C)O1 | 0.000 |
| CCCS[C@@]1(N)OC[C@@H](N(C)C)O1 | 0.049 |

C11H22S (±0.02 eV)

| isomer | ΔH relative to the lowest isomer listed (eV) |
| --- | --- |
| CS[C@@H]1CCC[C@H](C(C)(C)C)C1 | 0.000 |
| CS[C@@H]1CCCC[C@@H]1C(C)(C)C | 0.115 |
| CC(C)(C)[C@@H]1CCCCCSC1 | 0.506 |

C13H20ClN3O2 (±0.013 eV)

| isomer | ΔH relative to the lowest isomer listed (eV) |
| --- | --- |
| CO[C@@]12CN(C(N)=O)[C@H](Cl)[C@@]1(C)CCCC[C@H]2C#N | 0.000 |
| CO[C@@]12CN(C(N)=O)[C@@H](Cl)[C@@]1(C)CCCC[C@H]2C#N | 0.040 |
| CO[C@@]12CN(C(N)=O)[C@@H](Cl)[C@@]1(C)CCCC[C@@H]2C#N | 0.043 |
| CO[C@@]12CN(C(N)=O)[C@@H](Cl)[C@]1(C)CCCC[C@H]2C#N | 0.073 |

C8H7F3N2O2S (±0.03 eV)

| isomer | ΔH relative to the lowest isomer listed (eV) |
| --- | --- |
| CSc1nc(C(C)=O)ncc1OC(F)(F)F | 0.000 |
| CSC(F)(F)c1nc(F)c(O)c(C(C)=O)n1 | 0.092 |

C13H19NO2 (±0.03 eV)

| isomer | ΔH relative to the lowest isomer listed (eV) |
| --- | --- |
| CC(C)CNC(=O)OCCc1ccccc1 | 0.000 |
| CC(=O)OCNc1cccc(C(C)(C)C)c1 | 0.162 |
| CC(C)(C)CNC(=O)c1cccc(CO)c1 | 0.197 |
| CC(=O)N[C@@H](CO)CCCc1ccccc1 | 0.310 |
| CCCCOc1ccccc1C(=O)N(C)C | 0.957 |

C8H15ClN2S (±0.02 eV)

| isomer | ΔH relative to the lowest isomer listed (eV) |
| --- | --- |
| C[C@@]12CCN[C@@H](Cl)[C@H]1CSCN2 | 0.000 |
| Cl[C@@H]1NC[C@@H]2SCCCC[C@H]2N1 | 0.015 |